## Bond dissociation enthalpies, calculated (isolated molecules, 298.15 K, ±2 kJ/mol)

### COc1csc(C2CC2)n1

bond: radicals formed; bond dissociation enthalpy (kJ/mol)
C-O: [CH3] + [O]c1csc(C2CC2)n1; 247
C-H: COc1csc([C]2CC2)n1 + [H]; 401
C-H: [CH2]Oc1csc(C2CC2)n1 + [H]; 410
C-O: C[O] + [c]1csc(C2CC2)n1; 437
C-H: COc1csc(C2[CH]C2)n1 + [H]; 455
C-C: COc1cs[c]n1 + [CH]1CC1; 482
C-H: COc1[c]sc(C2CC2)n1 + [H]; 499

### CC(Cc1ncncn1)(NN)c1noc(N)n1

C-N: C[C](Cc1ncncn1)c1noc(N)n1 + [NH]N; 249
C-C: C[C](NN)c1noc(N)n1 + [CH2]c1ncncn1; 273
N-N: CC([NH])(Cc1ncncn1)c1noc(N)n1 + [NH2]; 282
C-C: [CH3] + NN[C](Cc1ncncn1)c1noc(N)n1; 308
N-H: CC(Cc1ncncn1)([N]N)c1noc(N)n1 + [H]; 340
N-H: CC(Cc1ncncn1)(N[NH])c1noc(N)n1 + [H]; 347
C-H: CC([CH]c1ncncn1)(NN)c1noc(N)n1 + [H]; 395
N-H: CC(Cc1ncncn1)(NN)c1noc([NH])n1 + [H]; 410
C-H: [CH2]C(Cc1ncncn1)(NN)c1noc(N)n1 + [H]; 431
C-C: [CH2]C(C)(NN)c1noc(N)n1 + [c]1ncncn1; 436
C-C: C[C](Cc1ncncn1)NN + Nc1n[c]no1; 438
C-H: CC(Cc1n[c]ncn1)(NN)c1noc(N)n1 + [H]; 450
C-N: CC(Cc1ncncn1)(NN)c1n[c]on1 + [NH2]; 491

### CC(=O)NC1CCC(c2ccccc2)C1

C-H: CC(=O)NC1CC[C](c2ccccc2)C1 + [H]; 348
C-C: [CH3] + O=[C]NC1CCC(c2ccccc2)C1; 368
C-H: CC(=O)N[C]1CCC(c2ccccc2)C1 + [H]; 385
C-N: CC([NH])=O + [CH]1CCC(c2ccccc2)C1; 390
C-N: C[C]=O + [NH]C1CCC(c2ccccc2)C1; 401
C-H: CC(=O)NC1C[CH]C(c2ccccc2)C1 + [H]; 403
C-H: CC(=O)NC1[CH]C(c2ccccc2)CC1 + [H]; 404
C-H: CC(=O)NC1[CH]CC(c2ccccc2)C1 + [H]; 405
C-H: [CH2]C(=O)NC1CCC(c2ccccc2)C1 + [H]; 411
C-C: CC(=O)NC1C[CH]CC1 + [c]1ccccc1; 414
N-H: CC(=O)[N]C1CCC(c2ccccc2)C1 + [H]; 445
C-H: CC(=O)NC1CCC(c2[c]cccc2)C1 + [H]; 469
C-H: CC(=O)NC1CCC(c2c[c]ccc2)C1 + [H]; 470
C-H: CC(=O)NC1CCC(c2cc[c]cc2)C1 + [H]; 472

### CC(=O)NCC=CF

C-N: CC([NH])=O + [CH2]C=CF; 337
C-H: CC(=O)N[CH]C=CF + [H]; 338
C-C: [CH3] + O=[C]NCC=CF; 371
C-N: C[C]=O + [NH]CC=CF; 405
C-C: [CH2]NC(C)=O + [CH]=CF; 409
C-H: [CH2]C(=O)NCC=CF + [H]; 412
N-H: CC(=O)[N]CC=CF + [H]; 454
C-H: CC(=O)NC[C]=CF + [H]; 471
C-H: CC(=O)NCC=[C]F + [H]; 473
C-F: [CH]=CCNC(C)=O + [F]; 519

### FC(F)c1nccs1

C-H: F[C](F)c1nccs1 + [H]; 395
C-C: F[CH]F + [c]1nccs1; 435
C-F: [F] + F[CH]c1nccs1; 442
C-H: FC(F)c1n[c]cs1 + [H]; 482
C-H: FC(F)c1nc[c]s1 + [H]; 497

### Nc1c[nH]c(Br)n1

N-H: NC1=C[N]C(Br)=N1 + [H]; 333
C-Br: Nc1c[nH][c]n1 + [Br]; 353
N-H: [NH]c1c[nH]c(Br)n1 + [H]; 362
C-N: [NH2] + Brc1n[c]c[nH]1; 455
C-H: Nc1[c][nH]c(Br)n1 + [H]; 465

### CN(C)COC(=O)Cc1ccccc1

C-C: CN(C)CO[C]=O + [CH2]c1ccccc1; 334
C-N: [CH3] + C[N]COC(=O)Cc1ccccc1; 347
C-N: C[N]C + [CH2]OC(=O)Cc1ccccc1; 356
C-H: CN(C)COC(=O)[CH]c1ccccc1 + [H]; 360
C-O: [CH2]N(C)C + [O]C(=O)Cc1ccccc1; 363
C-H: [CH2]N(C)COC(=O)Cc1ccccc1 + [H]; 393
C-H: CN(C)[CH]OC(=O)Cc1ccccc1 + [H]; 407
C-C: [CH2]C(=O)OCN(C)C + [c]1ccccc1; 417
C-O: CN(C)C[O] + O=[C]Cc1ccccc1; 423
C-H: CN(C)COC(=O)Cc1c[c]ccc1 + [H]; 471
C-H: CN(C)COC(=O)Cc1cc[c]cc1 + [H]; 472
C-H: CN(C)COC(=O)Cc1[c]cccc1 + [H]; 473

### C#Cc1ccc(OP(=O)(OC)OC)cc1

O-P: C#Cc1ccc([O])cc1 + CO[P](=O)OC; 375
C-O: C#Cc1ccc(OP([O])(=O)OC)cc1 + [CH3]; 381
C-H: C#Cc1ccc(OP(=O)(O[CH2])OC)cc1 + [H]; 420
C-O: C#Cc1cc[c]cc1 + COP([O])(=O)OC; 441
O-P: C#Cc1ccc(O[P](=O)OC)cc1 + C[O]; 471
C-H: C#Cc1[c]cc(OP(=O)(OC)OC)cc1 + [H]; 477
C-H: C#Cc1c[c]c(OP(=O)(OC)OC)cc1 + [H]; 482
C-H: [C]#Cc1ccc(OP(=O)(OC)OC)cc1 + [H]; 544
C-C: [C]#C + COP(=O)(OC)Oc1cc[c]cc1; 587